**Geometry (computed, isolated molecules, Å, at the energy minimum)**

N#CC/C=C/C(O)O, C5H7NO2:

15
N#CC/C=C/C(O)O
N -2.901 1.362 1.449
C -1.808 1.629 1.187
C -0.420 1.938 0.846
C 0.334 0.764 0.286
C -0.180 -0.447 0.092
C 0.586 -1.594 -0.492
O -0.060 -2.112 -1.629
O 1.889 -1.167 -0.791
H -0.419 2.761 0.129
H 0.078 2.309 1.743
H 1.369 0.950 0.036
H -1.212 -0.664 0.339
H 0.607 -2.430 0.209
H -0.212 -1.379 -2.232
H 2.349 -1.919 -1.172

Rotational constants (GHz): 4.499, 0.993, 0.850

N#CC/C=C\C(O)O, C5H7NO2:

15
N#CC/C=C\C(O)O
N -3.189 1.427 -0.234
C -2.303 0.842 -0.691
C -1.156 0.123 -1.252
C 0.128 0.859 -0.965
C 1.074 0.460 -0.116
C 1.014 -0.785 0.727
O -0.210 -0.950 1.397
O 2.088 -0.691 1.626
H -1.305 0.040 -2.329
H -1.148 -0.876 -0.826
H 0.266 1.790 -1.499
H 1.968 1.054 0.007
H 1.107 -1.685 0.114
H -0.404 -0.131 1.864
H 2.070 -1.477 2.177

Rotational constants (GHz): 4.432, 1.110, 0.978

C=C(C)[C@](N)(C#N)Cc1ccc(Cl)cc1, C12H13ClN2:

28
C=C(C)[C@](N)(C#N)Cc1ccc(Cl)cc1
C 2.294 -0.630 2.566
C 2.045 -0.911 1.286
C 3.110 -1.399 0.349
C 0.651 -0.708 0.703
N -0.340 -0.543 1.754
C 0.330 -1.877 -0.159
N 0.057 -2.786 -0.821
C 0.649 0.571 -0.175
C -0.698 0.903 -0.754
C -1.141 0.305 -1.934
C -2.398 0.588 -2.452
C -3.220 1.485 -1.782
Cl -4.786 1.848 -2.423
C -2.803 2.100 -0.610
C -1.543 1.803 -0.103
H 1.523 -0.266 3.227
H 3.292 -0.750 2.962
H 3.230 -0.730 -0.504
H 2.864 -2.384 -0.048
H 4.064 -1.462 0.866
H -1.255 -0.405 1.342
H -0.383 -1.378 2.325
H 0.989 1.375 0.478
H 1.379 0.446 -0.974
H -0.502 -0.397 -2.454
H -2.739 0.123 -3.365
H -3.454 2.799 -0.108
H -1.212 2.278 0.811

Rotational constants (GHz): 1.406, 0.249, 0.232